Bond dissociation enthalpy by substituent (computed, isolated molecules, 298.15 K, ±2 kJ/mol)

substituent: molecule, product, bond dissociation enthalpy (kJ/mol)
tert-butyl: C#Cc1nc2ccc(C(C)(C)C)cc2[nH]1, C#Cc1nc2ccc(C(C)(C)C)[c]c2[nH]1 + [H], 470
cyclopropyl: C#Cc1nc2ccc(C3CC3)cc2[nH]1, C#Cc1nc2ccc(C3CC3)[c]c2[nH]1 + [H], 475
H: C#Cc1nc2ccccc2[nH]1, C#Cc1nc2ccc[c]c2[nH]1 + [H], 475
methyl: C#Cc1nc2ccc(C)cc2[nH]1, C#Cc1nc2ccc(C)[c]c2[nH]1 + [H], 475
benzyl: C#Cc1nc2ccc(Cc3ccccc3)cc2[nH]1, C#Cc1nc2ccc(Cc3ccccc3)[c]c2[nH]1 + [H], 476
carboxy: C#Cc1nc2ccc(C(=O)O)cc2[nH]1, C#Cc1nc2ccc(C(=O)O)[c]c2[nH]1 + [H], 481
ethynyl: C#Cc1ccc2nc(C#C)[nH]c2c1, C#Cc1[c]c2[nH]c(C#C)nc2cc1 + [H], 481
methylsulfonyl: C#Cc1nc2ccc(S(C)(=O)=O)cc2[nH]1, C#Cc1nc2ccc(S(C)(=O)=O)[c]c2[nH]1 + [H], 484